## Tautomeric equilibria (calculated, isolated molecules, 298.15 K, ±1.2 to 3 kJ/mol)

tautomer A                 tautomer B                 ΔH (A to B) (kJ/mol)  ΔG (A to B) (kJ/mol)
ON=CCC1CCCC1               O=NCCC1CCCC1               66                    65
CC(=O)C(=O)CC=O            CC(=O)C(O)=CC=O            -17                   -11
CC(=O)C(=O)CC=O            C=C(O)C(=O)C=CO            3                     13
CC(=O)C(=O)CC=O            CC(=O)C(=O)C=CO            -18                   -13
CC(=O)C(=O)CC=O            C=C(O)C(=O)CC=O            23                    27
NC(=O)CC(N)(O)c1ccc(F)cc1  NC(O)=CC(N)(O)c1ccc(F)cc1  92                    94
NC(=O)CC(N)(O)c1ccc(F)cc1  N=C(O)CC(N)(O)c1ccc(F)cc1  60                    62
CCC(=O)CBr                 CC=C(O)CBr                 33                    35
CCC(=O)CBr                 CCC(O)=CBr                 30                    33
O=C(O)Cc1ncon1             OC(O)=Cc1ncon1             49                    54
O=C(O)Cc1ncon1             O=C(O)C=C1N=CON1           74                    78
Cc1ccc(COCOCC(N)=O)cc1     Cc1ccc(COCOCC(=N)O)cc1     48                    49
Cc1ccc(COCOCC(N)=O)cc1     Cc1ccc(COCOC=C(N)O)cc1     103                   102